Geometry of C=C(C)/C=C/[C@H](C=O)c1ccc(Cl)cc1, C13H13ClO, calculated (isolated molecules, Å, at the energy minimum):

28
C=C(C)/C=C/[C@H](C=O)c1ccc(Cl)cc1 C13H13ClO
H -1.7631 -3.6047 0.6177
Cl 2.5400 4.6744 0.8633
C -0.2151 -1.2160 0.6418
H 3.0526 2.3783 -0.7210
C -0.6796 -3.7225 0.6631
H -1.1370 1.1988 -3.1669
C -0.0352 -2.5181 1.2818
H -1.4116 -1.8382 -0.9711
O -0.7594 -0.7741 -3.2506
C -1.1227 0.3292 -1.1281
H 0.2797 -0.3790 1.1227
H 0.8586 -3.5549 2.8947
C 1.4838 3.4271 0.2946
C -0.2148 1.4255 -0.6258
C -0.7063 2.4703 0.1510
H -1.7585 2.5016 0.4015
C 0.1361 3.4739 0.6184
C 0.7025 -2.6078 2.3980
C -0.9259 -1.0086 -0.4731
C -0.9951 0.2378 -2.6405
C 1.1464 1.4001 -0.9353
H -0.2454 4.2828 1.2234
H 1.1641 -1.7313 2.8321
C 2.0000 2.3959 -0.4810
H -0.4545 -4.6168 1.2391
H -0.3274 -3.8699 -0.3585
H 1.5456 0.5870 -1.5284
H -2.1576 0.6592 -0.9627

Rotational constants (GHz): 0.784, 0.273, 0.224